Weakest bonds of unstable molecules (computed, isolated molecules, 298.15 K, from a machine-learned potential, ±2 kJ/mol)

molecule	weakest bond	bond dissociation enthalpy (kJ/mol)
CC(O)COO	O-O	184.9
O=[N+]([O-])c1ccc(CCOO)cc1	O-O	187.3
CCC1CCCC(N[N+](=O)[O-])C1	N-N	216.3
CC(=O)NC1CC(=O)N([N+](=O)[O-])C1	N-N	193.6
NCOC(=O)CN[N+](=O)[O-]	N-N	209.0
CC(=O)CC(=O)CC(=O)OO	O-O	194.7
CC(=O)OOCc1ccc(C)cc1	O-O	154.3
NC1CCN([N+](=O)[O-])CC1	N-N	204.3
COOCCCCCc1ccccc1	O-O	163.1